**Bond lengths and angles, calculated (gas phase, atoms numbered as in the SMILES, hydrogens last)**

CC(C)N(C(=O)Nc1ccccc1)c1ccc2ccncc2c1

bond: length (Å)
C1-C2: 1.523
C2-C3: 1.519
C2-N4: 1.475
N4-C5: 1.388
C5=O6: 1.218
C5-N7: 1.375
N7-C8: 1.403
C8:C9: 1.395
C9:C10: 1.392
C10:C11: 1.389
C11:C12: 1.391
C12:C13: 1.386
N4-C14: 1.424
C14:C15: 1.421
C15:C16: 1.370
C16:C17: 1.417
C17:C18: 1.413
C18:C19: 1.370
C19:N20: 1.361
N20:C21: 1.311
C21:C22: 1.419
C22:C23: 1.415
C13:C8: 1.398
C23:C14: 1.373
C22:C17: 1.413
C1-H24: 1.091
C1-H25: 1.089
C1-H26: 1.090
C2-H27: 1.087
C3-H28: 1.089
C3-H29: 1.089
C3-H30: 1.090
N7-H31: 1.005
C9-H32: 1.076
C10-H33: 1.081
C11-H34: 1.080
C12-H35: 1.081
C13-H36: 1.083
C15-H37: 1.081
C16-H38: 1.082
C18-H39: 1.081
C19-H40: 1.081
C21-H41: 1.085
C23-H42: 1.082

angle: value (degrees)
C1-C2-C3: 111.6
C1-C2-N4: 111.7
C3-C2-N4: 111.0
C2-N4-C5: 116.5
C2-N4-C14: 118.8
C5-N4-C14: 120.5
N4-C5-O6: 122.3
N4-C5-N7: 113.7
O6-C5-N7: 124.0
C5-N7-C8: 127.8
N7-C8-C9: 124.0
N7-C8-C13: 116.5
C9-C8-C13: 119.5
C8-C9-C10: 119.2

C#C[C@H](Br)CCOC

bond: length (Å)
C1#C2: 1.205
C2-C3: 1.450
C3-Br4: 1.969
C3-C5: 1.523
C5-C6: 1.511
C6-O7: 1.411
O7-C8: 1.409
C1-H9: 1.061
C3-H10: 1.086
C5-H11: 1.092
C5-H12: 1.090
C6-H13: 1.096
C6-H14: 1.095
C8-H15: 1.086
C8-H16: 1.094
C8-H17: 1.094

angle: value (degrees)
C1-C2-C3: 178.0
C2-C3-Br4: 108.7
C2-C3-C5: 112.4
Br4-C3-C5: 110.4
C3-C5-C6: 113.0
C5-C6-O7: 108.1
C6-O7-C8: 111.5

C#Cc1cnc(B(O)O)c(F)n1

bond: length (Å)
C1#C2: 1.206
C2-C3: 1.429
C3:C4: 1.397
C4:N5: 1.328
N5:C6: 1.344
C6-B7: 1.583
B7-O8: 1.358
B7-O9: 1.351
C6:C10: 1.399
C10-F11: 1.344
C10:N12: 1.303
N12:C3: 1.342
C1-H13: 1.062
C4-H14: 1.081
O8-H15: 0.958
O9-H16: 0.960

angle: value (degrees)
C1-C2-C3: 177.9
C2-C3-C4: 120.8
C2-C3-N12: 118.4
C4-C3-N12: 120.8
C3-C4-N5: 122.2
C4-N5-C6: 118.3
N5-C6-B7: 118.5
N5-C6-C10: 117.0
B7-C6-C10: 124.5
C6-B7-O8: 123.0
C6-B7-O9: 117.3
O8-B7-O9: 119.7
C6-C10-F11: 118.5
C6-C10-N12: 126.6

O=C(c1cc([N+](=O)[O-])ns1)[C@H]1CO1

bond: length (Å)
O1=C2: 1.211
C2-C3: 1.487
C3:C4: 1.375
C4:C5: 1.405
C5-N6: 1.467
N6=O7: 1.225
N6-O8: 1.214
C5:N9: 1.310
N9:S10: 1.630
C2-C11: 1.492
C11-C12: 1.469
C12-O13: 1.426
S10:C3: 1.717
O13-C11: 1.426
C4-H14: 1.076
C11-H15: 1.082
C12-H16: 1.083
C12-H17: 1.081

angle: value (degrees)
O1-C2-C3: 120.8
O1-C2-C11: 120.3
C3-C2-C11: 118.9
C2-C3-C4: 123.4
C2-C3-S10: 127.9
C4-C3-S10: 108.7
C3-C4-C5: 108.7
C4-C5-N6: 122.5
C4-C5-N9: 118.6
N6-C5-N9: 118.9
C5-N6-O7: 115.6
C5-N6-O8: 118.2
O7-N6-O8: 126.3
C5-N9-S10: 108.6